# Calculated conformers of CC(=O)O/C=C/[C@H]1C[C@@H]1c1ccncc1 (isolated molecules, atoms numbered as in the SMILES, hydrogens last, ±0.4 kJ/mol)

{"conformer": "1", "shape": "C1-C2-O4-C5 180°; C2-O4-C5-C6 178°; C5-C6-C7-C8 23°; C8-C9-C10-C11 147°", "relative_energy_kj_per_mol": 0.0}
{"conformer": "2", "shape": "C1-C2-O4-C5 -179°; C2-O4-C5-C6 -178°; C5-C6-C7-C8 25°; C8-C9-C10-C11 149°", "relative_energy_kj_per_mol": 0.2}
{"conformer": "3", "shape": "C1-C2-O4-C5 -179°; C2-O4-C5-C6 -178°; C5-C6-C7-C8 -97°; C8-C9-C10-C11 -146°", "relative_energy_kj_per_mol": 6.8}
{"conformer": "4", "shape": "C1-C2-O4-C5 178°; C2-O4-C5-C6 179°; C5-C6-C7-C8 -97°; C8-C9-C10-C11 -142°", "relative_energy_kj_per_mol": 7.0}
{"conformer": "5", "shape": "C1-C2-O4-C5 179°; C2-O4-C5-C6 178°; C5-C6-C7-C8 25°; C8-C9-C10-C11 -106°", "relative_energy_kj_per_mol": 7.1}